**Conformers, calculated (gas phase, atoms numbered as in the SMILES, hydrogens last, ±0.4 kJ/mol)**

N[C@H](c1ccccc1Cl)[C@H]1SCC[C@@H]2CN[C@H](OC(F)(F)F)C[C@H]21

conformer: shape, relative energy (kJ/mol)
1: H25-N1-C2-C3 60°; N1-C2-C3-C4 115°; N1-C2-C10-S11 148°; N16-C17-O18-C19 89°; C17-O18-C19-F20 -177°; C2 on C10 axial; C15 on C14 equatorial; C23 on C24 equatorial; C13 on C14 equatorial; O18 on C17 axial; C10 on C24 equatorial, 0.0
2: H25-N1-C2-C3 -53°; N1-C2-C3-C4 -40°; N1-C2-C10-S11 74°; N16-C17-O18-C19 91°; C17-O18-C19-F20 65°; C2 on C10 axial; C15 on C14 equatorial; C23 on C24 equatorial; C13 on C14 equatorial; O18 on C17 axial; C10 on C24 equatorial, 3.9
3: H25-N1-C2-C3 -56°; N1-C2-C3-C4 114°; N1-C2-C10-S11 149°; N16-C17-O18-C19 174°; C17-O18-C19-F20 81°; C2 on C10 axial; C15 on C14 equatorial; C23 on C24 equatorial; C13 on C14 equatorial; O18 on C17 axial; C10 on C24 equatorial, 6.0
4: H25-N1-C2-C3 -166°; N1-C2-C3-C4 -43°; N1-C2-C10-S11 71°; N16-C17-O18-C19 90°; C17-O18-C19-F20 -175°; C2 on C10 axial; C15 on C14 equatorial; C23 on C24 equatorial; C13 on C14 equatorial; O18 on C17 axial; C10 on C24 equatorial, 6.3
5: H25-N1-C2-C3 -159°; N1-C2-C3-C4 -55°; N1-C2-C10-S11 -174°; N16-C17-O18-C19 91°; C17-O18-C19-F20 -55°; C2 on C10 axial; C15 on C14 equatorial; C23 on C24 equatorial; C13 on C14 equatorial; O18 on C17 axial; C10 on C24 equatorial, 6.7

N[C@H](c1ccccc1Cl)[C@H]1SCC[C@@H]2CN[C@H](OC(F)(F)F)C[C@@H]21

1: H25-N1-C2-C3 -162°; N1-C2-C3-C4 -50°; N1-C2-C10-S11 -179°; N16-C17-O18-C19 102°; C17-O18-C19-F20 65°; C2 on C10 axial; C15 on C14 equatorial; C23 on C24 axial; C13 on C14 axial; O18 on C17 equatorial; C10 on C24 equatorial, 0.0
2: H25-N1-C2-C3 -47°; N1-C2-C3-C4 -39°; N1-C2-C10-S11 65°; N16-C17-O18-C19 100°; C17-O18-C19-F20 -56°; C2 on C10 axial; C15 on C14 equatorial; C23 on C24 axial; C13 on C14 axial; O18 on C17 equatorial; C10 on C24 equatorial, 0.7
3: H25-N1-C2-C3 67°; N1-C2-C3-C4 -63°; N1-C2-C10-S11 179°; N16-C17-O18-C19 98°; C17-O18-C19-F20 -177°; C2 on C10 axial; C15 on C14 equatorial; C23 on C24 axial; C13 on C14 axial; O18 on C17 equatorial; C10 on C24 equatorial, 9.1
4: H25-N1-C2-C3 -166°; N1-C2-C3-C4 118°; N1-C2-C10-S11 -174°; N16-C17-O18-C19 101°; C17-O18-C19-F20 -176°; C2 on C10 axial; C15 on C14 equatorial; C23 on C24 axial; C13 on C14 axial; O18 on C17 equatorial; C10 on C24 equatorial, 11.2
5: H25-N1-C2-C3 -59°; N1-C2-C3-C4 120°; N1-C2-C10-S11 -172°; N16-C17-O18-C19 -84°; C17-O18-C19-F20 44°; C2 on C10 axial; C15 on C14 equatorial; C23 on C24 axial; C13 on C14 axial; O18 on C17 equatorial; C10 on C24 equatorial, 11.3